**Vibrations, computed (isolated molecules, harmonic)**

N#C[C@@](N)(F)CC(=O)O, C4H5FN2O2:

Vibrational wavenumbers, cm⁻¹: 42, 92, 123, 195, 242, 340, 364, 409, 443, 476, 528, 590, 607, 644, 677, 811, 824, 896, 911, 1024, 1051, 1170, 1242, 1298, 1330, 1379, 1451, 1459, 1659, 1818, 2304, 3084, 3145, 3522, 3628, 3764
Zero-point energy: 62.2 kcal/mol
Entropy at 298.15 K (vibrations below 60 cm^-1 counted as 60): 387.8 J/(mol K)
Rotational constants (GHz): 3.250, 1.037, 0.935

N#C[C@@](N)(F)CC1CCC1, C7H11FN2:

Vibrational wavenumbers, cm⁻¹: 42, 91, 120, 167, 192, 198, 308, 322, 374, 406, 437, 453, 580, 612, 661, 725, 785, 790, 803, 859, 915, 941, 956, 979, 995, 1036, 1069, 1135, 1172, 1201, 1228, 1246, 1262, 1268, 1275, 1291, 1302, 1357, 1385, 1414, 1473, 1483, 1492, 1519, 1668, 2301, 3033, 3050, 3059, 3071, 3076, 3097, 3116, 3128, 3139, 3532, 3629
Zero-point energy: 110.4 kcal/mol
Entropy at 298.15 K (vibrations below 60 cm^-1 counted as 60): 411.7 J/(mol K)
Rotational constants (GHz): 2.268, 0.882, 0.743

N#C[C@@](N)(F)C[C@H]1CO1, C5H7FN2O:

Vibrational wavenumbers, cm⁻¹: 62, 115, 124, 204, 214, 330, 341, 397, 419, 460, 504, 585, 601, 743, 780, 794, 874, 925, 958, 987, 1022, 1102, 1147, 1166, 1183, 1244, 1290, 1308, 1336, 1400, 1459, 1472, 1535, 1665, 2299, 3074, 3120, 3132, 3168, 3218, 3538, 3645
Zero-point energy: 77.1 kcal/mol
Entropy at 298.15 K (vibrations below 60 cm^-1 counted as 60): 387.3 J/(mol K)
Rotational constants (GHz): 3.610, 0.971, 0.940

N#C[C@@](N)(F)Cc1ccc(Cl)cc1, C9H8ClFN2:

Vibrational wavenumbers, cm⁻¹: 42, 52, 63, 132, 163, 203, 232, 322, 331, 344, 390, 417, 420, 434, 465, 517, 582, 592, 642, 682, 724, 784, 794, 829, 847, 858, 906, 970, 986, 1005, 1017, 1038, 1121, 1125, 1200, 1220, 1234, 1290, 1312, 1322, 1346, 1402, 1441, 1482, 1533, 1621, 1648, 1664, 2302, 3075, 3130, 3183, 3196, 3214, 3215, 3527, 3625
Zero-point energy: 97.5 kcal/mol
Entropy at 298.15 K (vibrations below 60 cm^-1 counted as 60): 455.5 J/(mol K)
Rotational constants (GHz): 2.354, 0.295, 0.284

N#CC(N)(N)CB(O)O, C3H8BN3O2:

Vibrational wavenumbers, cm⁻¹: 80, 96, 125, 187, 233, 280, 311, 354, 387, 402, 458, 475, 532, 587, 596, 625, 782, 798, 846, 881, 896, 962, 988, 1032, 1070, 1103, 1153, 1214, 1277, 1341, 1350, 1401, 1451, 1468, 1642, 1654, 2281, 3027, 3096, 3495, 3497, 3587, 3588, 3593, 3850
Zero-point energy: 84.4 kcal/mol
Entropy at 298.15 K (vibrations below 60 cm^-1 counted as 60): 398.3 J/(mol K)
Rotational constants (GHz): 3.071, 0.986, 0.888

N#CC(N)(N)CC=O, C4H7N3O:

Vibrational wavenumbers, cm⁻¹: 90, 126, 174, 197, 232, 268, 343, 381, 402, 447, 554, 577, 683, 722, 805, 870, 901, 946, 985, 1046, 1108, 1179, 1250, 1306, 1361, 1402, 1424, 1445, 1654, 1663, 1780, 2283, 2953, 3044, 3099, 3487, 3496, 3578, 3587
Zero-point energy: 74.1 kcal/mol
Entropy at 298.15 K (vibrations below 60 cm^-1 counted as 60): 375.0 J/(mol K)
Rotational constants (GHz): 2.684, 1.852, 1.481